**Computed effects of one substituent (gas phase, 298.15 K, machine-learned potential, ±2 kJ/mol)**

**Bond dissociation enthalpy**

{"substituent": "chloro", "molecule": "C#CCNS(=O)(=O)CCl", "product": "C#CCNS(=O)(=O)[CH]Cl + [H]", "bond_dissociation_enthalpy_kj_per_mol": 410}
{"substituent": "carboxy", "molecule": "C#CCNS(=O)(=O)CC(=O)O", "product": "C#CCNS(=O)(=O)[CH]C(=O)O + [H]", "bond_dissociation_enthalpy_kj_per_mol": 412}
{"substituent": "benzyl", "molecule": "C#CCNS(=O)(=O)CCc1ccccc1", "product": "C#CCNS(=O)(=O)[CH]Cc1ccccc1 + [H]", "bond_dissociation_enthalpy_kj_per_mol": 416}
{"substituent": "methyl", "molecule": "C#CCNS(=O)(=O)CC", "product": "C#CCNS(=O)(=O)[CH]C + [H]", "bond_dissociation_enthalpy_kj_per_mol": 417}
{"substituent": "aminomethyl", "molecule": "C#CCNS(=O)(=O)CCN", "product": "C#CCNS(=O)(=O)[CH]CN + [H]", "bond_dissociation_enthalpy_kj_per_mol": 424}

{"substituent": "methoxycarbonyl", "molecule": "COC(=O)CNCOC(C)=O", "product": "COC(=O)[CH]NCOC(C)=O + [H]", "bond_dissociation_enthalpy_kj_per_mol": 342}
{"substituent": "methylthio", "molecule": "CSCNCOC(C)=O", "product": "CS[CH]NCOC(C)=O + [H]", "bond_dissociation_enthalpy_kj_per_mol": 376}
{"substituent": "cyclopropyl", "molecule": "CC(=O)OCNCC1CC1", "product": "CC(=O)OCN[CH]C1CC1 + [H]", "bond_dissociation_enthalpy_kj_per_mol": 385}
{"substituent": "benzyl", "molecule": "CC(=O)OCNCCc1ccccc1", "product": "CC(=O)OCN[CH]Cc1ccccc1 + [H]", "bond_dissociation_enthalpy_kj_per_mol": 386}
{"substituent": "hydroxymethyl", "molecule": "CC(=O)OCNCCO", "product": "CC(=O)OCN[CH]CO + [H]", "bond_dissociation_enthalpy_kj_per_mol": 387}

**Proton affinity**

{"substituent": "H", "molecule": "CC(CO)c1ccco1", "product": "CC(C[OH2+])c1ccco1", "proton_affinity_kj_per_mol": 828}
{"substituent": "hydroxy", "molecule": "OCC(CO)c1ccco1", "product": "OCC(C[OH2+])c1ccco1", "proton_affinity_kj_per_mol": 867}
{"substituent": "2-furyl", "molecule": "OCC(Cc1ccco1)c1ccco1", "product": "[OH2+]CC(Cc1ccco1)c1ccco1", "proton_affinity_kj_per_mol": 870}
{"substituent": "acetoxy", "molecule": "CC(=O)OCC(CO)c1ccco1", "product": "CC(=O)OCC(C[OH2+])c1ccco1", "proton_affinity_kj_per_mol": 880}
{"substituent": "methoxy", "molecule": "COCC(CO)c1ccco1", "product": "COCC(C[OH2+])c1ccco1", "proton_affinity_kj_per_mol": 882}